## Enthalpies of homolysis of N#Cc1ccnc(N)n1, computed (isolated molecules, 298.15 K, ±2 kJ/mol)

bond: radicals formed; enthalpy of homolysis (kJ/mol)
N-H: N#Cc1ccnc([NH])n1 + [H] (hydrogen atom); 445
C-H: N#Cc1c[c]nc(N)n1 + [H] (hydrogen atom); 449
C-N: N#Cc1ccn[c]n1 + [NH2] (amino radical); 475
C-H: N#Cc1[c]cnc(N)n1 + [H] (hydrogen atom); 491
C-C: [C]#N + Nc1n[c]ccn1; 520